## Computed electron affinities of radicals (gas phase, 298.15 K, ±0.6 kcal/mol)

radical: anion, electron affinity (kcal/mol)
- [C]#Cc1cc2ccc(C)cc2o1: [C-]#Cc1cc2ccc(C)cc2o1, 75.0
- [C]#Cc1cc2ccc(CC)cc2o1: [C-]#Cc1cc2ccc(CC)cc2o1, 75.3
- [C]#Cc1cc2ccc(Cc3ccccc3)cc2o1: [C-]#Cc1cc2ccc(Cc3ccccc3)cc2o1, 76.3
- [C]#Cc1cc2ccc(C=C)cc2o1: [C-]#Cc1cc2ccc(C=C)cc2o1, 77.6